Calculated conformers (gas phase, atoms numbered as in the SMILES, hydrogens last, ±0.1 kcal/mol):

**COc1ccc(/C=C/CS)cc1**

conformer: shape | relative energy (kcal/mol)
1: C1-O2-C3-C4 0°; C5-C6-C7-C8 -174°; C7-C8-C9-S10 117°; C8-C9-S10-H22 -56° | 0.00
2: C1-O2-C3-C4 -180°; C5-C6-C7-C8 168°; C7-C8-C9-S10 -117°; C8-C9-S10-H22 57° | 0.18
3: C1-O2-C3-C4 0°; C5-C6-C7-C8 -16°; C7-C8-C9-S10 112°; C8-C9-S10-H22 66° | 1.49

**COc1ccc(/C=C\CS)cc1**

1: C1-O2-C3-C4 0°; C5-C6-C7-C8 144°; C7-C8-C9-S10 110°; C8-C9-S10-H22 -48° | 0.00
2: C1-O2-C3-C4 180°; C5-C6-C7-C8 144°; C7-C8-C9-S10 103°; C8-C9-S10-H22 169° | 0.15
3: C1-O2-C3-C4 -180°; C5-C6-C7-C8 141°; C7-C8-C9-S10 102°; C8-C9-S10-H22 54° | 0.26
4: C1-O2-C3-C4 -179°; C5-C6-C7-C8 138°; C7-C8-C9-S10 -127°; C8-C9-S10-H22 61° | 0.31
5: C1-O2-C3-C4 0°; C5-C6-C7-C8 142°; C7-C8-C9-S10 103°; C8-C9-S10-H22 53° | 0.41

**C=C[C@@H](S/C=C/CF)c1ccc(Cl)cc1**

1: C1-C2-C3-S4 111°; C2-C3-S4-C5 174°; C3-S4-C5-C6 151°; C5-C6-C7-F8 123°; C2-C3-C9-C10 114° | 0.00
2: C1-C2-C3-S4 115°; C2-C3-S4-C5 -61°; C3-S4-C5-C6 159°; C5-C6-C7-F8 122°; C2-C3-C9-C10 119° | 0.10
3: C1-C2-C3-S4 -3°; C2-C3-S4-C5 74°; C3-S4-C5-C6 -151°; C5-C6-C7-F8 -121°; C2-C3-C9-C10 -27° | 0.29
4: C1-C2-C3-S4 111°; C2-C3-S4-C5 175°; C3-S4-C5-C6 139°; C5-C6-C7-F8 2°; C2-C3-C9-C10 -63° | 0.49
5: C1-C2-C3-S4 3°; C2-C3-S4-C5 73°; C3-S4-C5-C6 156°; C5-C6-C7-F8 123°; C2-C3-C9-C10 154° | 0.83

**C=CO[C@@H](/C=C/CN)CCl**

1: C1-C2-O3-C4 -8°; C2-O3-C4-C5 83°; O3-C4-C5-C6 7°; C5-C6-C7-N8 -7°; C6-C7-N8-H19 172° | 0.00
2: C1-C2-O3-C4 -7°; C2-O3-C4-C5 82°; O3-C4-C5-C6 7°; C5-C6-C7-N8 0°; C6-C7-N8-H19 60° | 0.07
3: C1-C2-O3-C4 -1°; C2-O3-C4-C5 77°; O3-C4-C5-C6 -135°; C5-C6-C7-N8 -6°; C6-C7-N8-H19 174° | 0.17
4: C1-C2-O3-C4 -7°; C2-O3-C4-C5 82°; O3-C4-C5-C6 8°; C5-C6-C7-N8 116°; C6-C7-N8-H19 64° | 0.19
5: C1-C2-O3-C4 1°; C2-O3-C4-C5 158°; O3-C4-C5-C6 -129°; C5-C6-C7-N8 116°; C6-C7-N8-H19 64° | 0.31

**O=C(O)C/C(CC(F)F)=N\O**

1: O1-C2-O3-H12 1°; O1-C2-C4-C5 8°; C2-C4-C5-C6 -97°; C4-C5-C6-C7 62°; C5-C6-C7-F8 174° | 0.00
2: O1-C2-O3-H12 0°; O1-C2-C4-C5 -4°; C2-C4-C5-C6 74°; C4-C5-C6-C7 84°; C5-C6-C7-F8 -62° | 0.78
3: O1-C2-O3-H12 0°; O1-C2-C4-C5 -10°; C2-C4-C5-C6 79°; C4-C5-C6-C7 83°; C5-C6-C7-F8 -62° | 0.79
4: O1-C2-O3-H12 0°; O1-C2-C4-C5 155°; C2-C4-C5-C6 112°; C4-C5-C6-C7 -67°; C5-C6-C7-F8 -175° | 1.14
5: O1-C2-O3-H12 0°; O1-C2-C4-C5 147°; C2-C4-C5-C6 103°; C4-C5-C6-C7 79°; C5-C6-C7-F8 -179° | 1.53

**O=C(O)[C@@H]1C(=O)NC(=O)[C@@H]1c1cccs1**

1: O1-C2-O3-H16 1°; O1-C2-C4-C5 40°; C8-C10-C11-C12 -34° | 0.00
2: O1-C2-O3-H16 -179°; O1-C2-C4-C5 162°; C8-C10-C11-C12 125°; hydrogen bond O3-H···O6 1.82 Å | 0.25
3: O1-C2-O3-H16 -2°; O1-C2-C4-C5 -125°; C8-C10-C11-C12 -167° | 0.46
4: O1-C2-O3-H16 -179°; O1-C2-C4-C5 162°; C8-C10-C11-C12 -62°; hydrogen bond O3-H···O6 1.82 Å | 0.60
5: O1-C2-O3-H16 173°; O1-C2-C4-C5 29°; C8-C10-C11-C12 -32° | 5.02